## Bond lengths and angles of NCNC(=O)c1cccc(C(=O)O)c1, computed (isolated molecules, atoms numbered as in the SMILES, hydrogens last)

| bond | length (Å) |
| --- | --- |
| N1-C2 | 1.441 |
| C2-N3 | 1.460 |
| N3-C4 | 1.355 |
| C4=O5 | 1.223 |
| C4-C6 | 1.499 |
| C6:C7 | 1.396 |
| C7:C8 | 1.388 |
| C8:C9 | 1.390 |
| C9:C10 | 1.393 |
| C10-C11 | 1.483 |
| C11=O12 | 1.206 |
| C11-O13 | 1.347 |
| C10:C14 | 1.393 |
| C14:C6 | 1.390 |
| N1-H15 | 1.011 |
| N1-H16 | 1.010 |
| C2-H17 | 1.087 |
| C2-H18 | 1.086 |
| N3-H19 | 1.003 |
| C7-H20 | 1.080 |
| C8-H21 | 1.080 |
| C9-H22 | 1.079 |
| O13-H23 | 0.965 |
| C14-H24 | 1.081 |

| angle | value (degrees) |
| --- | --- |
| N1-C2-N3 | 116.2 |
| C2-N3-C4 | 119.7 |
| N3-C4-O5 | 121.6 |
| N3-C4-C6 | 117.3 |
| O5-C4-C6 | 121.1 |
| C4-C6-C7 | 117.1 |
| C4-C6-C14 | 123.6 |
| C7-C6-C14 | 119.3 |
| C6-C7-C8 | 120.5 |
| C7-C8-C9 | 120.2 |
| C8-C9-C10 | 119.5 |
| C9-C10-C11 | 122.1 |
| C9-C10-C14 | 120.3 |
| C11-C10-C14 | 117.6 |